**Isomers, computed (gas phase, 298.15 K)**

**C14H18O2 (±0.3 kcal/mol)**

isomer                           enthalpy above the lowest of these (kcal/mol)
OCC[C@@H]1C=CCC[C@H]1Oc1ccccc1   0.0
OCC[C@@H]1C=CCC[C@@H]1Oc1ccccc1  1.3

**C8H14N2O2 (±0.5 kcal/mol)**

isomer                            enthalpy above the lowest of these (kcal/mol)
NC/C=N/OC(=O)CC1CCC1              38.4
CC(=O)NN1CC[C@@H](C(C)=O)C1       0.0
CCCc1nnc(CCOC)o1                  9.2
C1CO[C@@H]2N[C@@]23COCN[C@@H]3C1  24.9